One bond to hydrogen stretched or pressed: calculated positions (Å) and forces (eV/Å, ±0.009); atoms in the order of the SMILES, hydrogens last

molecule,bond,relaxed length (Å),length (Å),"force on H, away from its neighbour (eV/Å)",energy above the relaxed shape (eV)
C=C[C@@H](S/C=C/CCl)c1ccc(C#N)cc1,C15–H27,1.079,0.951,6.718,0.383
O=C(O)[C@@H]1CC[C@@H]1CCl,O3–H10,0.966,0.850,8.812,0.447
C#Cc1cccc(C(=O)OC)c1,C5–H15,1.081,1.188,-2.802,0.168

## C=C[C@@H](S/C=C/CCl)c1ccc(C#N)cc1

C1: at (-1.321, 0.208, -2.542); force (0.007, 0.006, 0.055)
C2: at (-1.218, 0.474, -1.240); force (-0.005, 0.006, -0.032)
C3: at (-0.174, -0.135, -0.359); force (-0.010, 0.008, -0.010)
S4: at (1.022, 1.136, 0.217); force (0.008, 0.004, -0.015)
C5: at (1.679, 1.653, -1.319); force (-0.028, -0.006, 0.018)
C6: at (2.965, 1.974, -1.479); force (0.009, -0.003, 0.015)
C7: at (3.479, 2.533, -2.755); force (0.055, 0.018, -0.004)
Cl8: at (4.696, 1.426, -3.483); force (-0.007, 0.011, 0.007)
C9: at (-0.754, -0.773, 0.877); force (0.007, 0.018, -0.009)
C10: at (-0.558, -2.132, 1.114); force (-0.019, 0.017, 0.001)
C11: at (-1.097, -2.740, 2.238); force (-0.013, -0.018, 0.038)
C12: at (-1.838, -1.981, 3.144); force (0.065, -0.036, -0.118)
C13: at (-2.400, -2.603, 4.308); force (0.004, 0.026, -0.013)
N14: at (-2.856, -3.103, 5.248); force (-0.008, -0.015, 0.019)
C15: at (-2.035, -0.617, 2.920); force (3.461, -3.511, -4.268)
C16: at (-1.493, -0.020, 1.793); force (0.045, -0.113, -0.042)
H17: at (-0.646, -0.485, -3.028); force (0.004, -0.005, -0.006)
H18: at (-2.087, 0.669, -3.148); force (-0.012, 0.002, -0.015)
H19: at (-1.898, 1.174, -0.769); force (0.006, -0.008, 0.000)
H20: at (0.389, -0.882, -0.918); force (0.008, -0.002, -0.004)
H21: at (0.968, 1.763, -2.131); force (0.004, -0.001, 0.002)
H22: at (3.675, 1.836, -0.673); force (-0.002, 0.003, -0.002)
H23: at (3.994, 3.480, -2.612); force (-0.010, -0.026, 0.004)
H24: at (2.688, 2.657, -3.487); force (-0.026, 0.000, -0.022)
H25: at (0.017, -2.719, 0.411); force (0.005, -0.004, -0.001)
H26: at (-0.949, -3.795, 2.418); force (0.008, -0.006, -0.003)
H27: at (-2.538, -0.106, 3.544); force (-3.555, 3.623, 4.401)
H28: at (-1.639, 1.038, 1.627); force (-0.001, 0.012, 0.006)

## O=C(O)[C@@H]1CC[C@@H]1CCl

O1: at (1.929, -0.766, 0.048); force (0.028, 0.103, 0.032)
C2: at (1.517, 0.295, 0.450); force (-0.273, -0.036, -0.004)
O3: at (2.341, 1.300, 0.797); force (-8.029, 2.717, 1.348)
C4: at (0.074, 0.641, 0.653); force (0.034, -0.006, -0.017)
C5: at (-0.640, -0.414, 1.547); force (-0.027, 0.002, -0.005)
C6: at (-1.176, -1.110, 0.279); force (0.016, 0.017, 0.003)
C7: at (-0.853, 0.180, -0.510); force (-0.012, -0.019, 0.016)
C8: at (-0.299, 0.030, -1.899); force (0.003, 0.015, 0.011)
Cl9: at (0.268, 1.615, -2.512); force (0.008, -0.001, -0.004)
H10: at (3.131, 1.018, 0.659); force (8.262, -2.751, -1.367)
H11: at (-0.013, 1.681, 0.950); force (0.003, -0.013, -0.001)
H12: at (-0.005, -1.000, 2.205); force (0.009, -0.007, 0.010)
H13: at (-1.432, 0.054, 2.128); force (0.003, -0.006, -0.008)
H14: at (-0.524, -1.927, -0.025); force (-0.004, 0.001, -0.002)
H15: at (-2.210, -1.444, 0.284); force (-0.008, -0.006, -0.001)
H16: at (-1.716, 0.845, -0.529); force (-0.005, 0.002, -0.005)
H17: at (0.556, -0.637, -1.920); force (-0.003, -0.003, -0.003)
H18: at (-1.061, -0.322, -2.590); force (-0.004, -0.007, -0.003)

## C#Cc1cccc(C(=O)OC)c1

C1: at (-3.178, -2.566, 1.224); force (0.013, -0.002, -0.011)
C2: at (-2.257, -2.096, 0.602); force (-0.007, -0.006, -0.004)
C3: at (-1.166, -1.542, -0.138); force (0.030, 0.027, -0.002)
C4: at (-0.700, -2.178, -1.293); force (0.022, -0.064, -0.082)
C5: at (0.361, -1.639, -2.010); force (0.861, -1.177, -2.138)
C6: at (0.967, -0.465, -1.584); force (0.031, -0.047, -0.077)
C7: at (0.507, 0.173, -0.433); force (-0.024, -0.046, -0.009)
C8: at (1.190, 1.425, -0.012); force (-0.004, 0.032, 0.021)
O9: at (2.115, 1.924, -0.604); force (0.013, -0.002, -0.013)
O10: at (0.662, 1.946, 1.106); force (0.001, -0.023, -0.015)
C11: at (1.295, 3.152, 1.548); force (-0.009, 0.006, 0.017)
C12: at (-0.555, -0.360, 0.290); force (-0.025, 0.007, 0.025)
H13: at (-3.987, -2.983, 1.771); force (-0.010, 0.001, 0.008)
H14: at (-1.173, -3.093, -1.619); force (-0.013, -0.006, 0.002)
H15: at (0.750, -2.187, -2.990); force (-0.916, 1.292, 2.311)
H16: at (1.793, -0.029, -2.124); force (0.017, 0.013, -0.010)
H17: at (2.344, 2.969, 1.763); force (0.011, -0.002, -0.002)
H18: at (1.216, 3.921, 0.785); force (-0.001, 0.006, -0.008)
H19: at (0.764, 3.444, 2.446); force (0.001, 0.001, -0.004)
H20: at (-0.910, 0.136, 1.180); force (0.007, -0.009, -0.010)